Bond dissociation enthalpies, calculated (isolated molecules, 298.15 K, some bonds left out, from a machine-learned potential, ±0.02 eV):

Cc1nc(CO)c[nH]1

bond	radicals formed	bond dissociation enthalpy (eV)
C-H	Cc1nc(CO)[c][nH]1 + [H]	5.225
C-C	[CH3] + OCc1c[nH][c]n1	4.777
C-C	Cc1n[c]c[nH]1 + [CH2]O	4.612
O-H	Cc1nc(C[O])c[nH]1 + [H]	4.581
N-H	CC1=NC(CO)=C[N]1 + [H]	3.952
C-H	[CH2]c1nc(CO)c[nH]1 + [H]	3.907
C-O	[CH2]c1c[nH]c(C)n1 + [OH]	3.609
C-H	Cc1nc([CH]O)c[nH]1 + [H]	3.604

NC1CCN(C(=O)O)C(=O)C1

bond	radicals formed	bond dissociation enthalpy (eV)
C-O	NC1CCN([C]=O)C(=O)C1 + [OH]	4.925
O-H	NC1CCN(C([O])=O)C(=O)C1 + [H]	4.897
C-N	NC1CC[N]C(=O)C1 + O=[C]O	4.541
N-H	[NH]C1CCN(C(=O)O)C(=O)C1 + [H]	4.420
C-H	NC1[CH]CN(C(=O)O)C(=O)C1 + [H]	4.374
C-H	NC1C[CH]N(C(=O)O)C(=O)C1 + [H]	4.125
C-H	NC1[CH]C(=O)N(C(=O)O)CC1 + [H]	4.083
C-H	N[C]1CCN(C(=O)O)C(=O)C1 + [H]	3.973
C-N	[NH2] + O=C(O)N1CC[CH]CC1=O	3.716

CSc1ccc2ccc(NC(C)=O)nc2c1

bond	radicals formed	bond dissociation enthalpy (eV)
C-H	CSc1[c]c2nc(NC(C)=O)ccc2cc1 + [H]	4.961
C-H	CSc1ccc2c[c]c(NC(C)=O)nc2c1 + [H]	4.950
C-H	CSc1[c]cc2ccc(NC(C)=O)nc2c1 + [H]	4.934
C-H	CSc1c[c]c2ccc(NC(C)=O)nc2c1 + [H]	4.897
C-H	CSc1ccc2[c]cc(NC(C)=O)nc2c1 + [H]	4.890
C-N	CSc1ccc2cc[c]nc2c1 + CC([NH])=O	4.777
N-H	CSc1ccc2ccc([N]C(C)=O)nc2c1 + [H]	4.524
C-H	[CH2]C(=O)Nc1ccc2ccc(SC)cc2n1 + [H]	4.248
C-H	[CH2]Sc1ccc2ccc(NC(C)=O)nc2c1 + [H]	4.097
C-C	CSc1ccc2ccc(N[C]=O)nc2c1 + [CH3]	3.836
C-S	C[S] + CC(=O)Nc1ccc2cc[c]cc2n1	3.792
C-N	CSc1ccc2ccc([NH])nc2c1 + C[C]=O	3.782
C-S	[CH3] + CC(=O)Nc1ccc2ccc([S])cc2n1	2.972

CC(=O)NC(N)C(=O)NCOC(C)=O

bond	radicals formed	bond dissociation enthalpy (eV)
N-H	CC(=O)NC(N)C(=O)[N]COC(C)=O + [H]	4.968
N-H	CC(=O)[N]C(N)C(=O)NCOC(C)=O + [H]	4.750
C-N	CC(=O)NC(N)[C]=O + CC(=O)OC[NH]	4.566
N-H	CC(=O)NC([NH])C(=O)NCOC(C)=O + [H]	4.491
C-N	CC(=O)NC(N)C([NH])=O + [CH2]OC(C)=O	4.462
C-O	CC(=O)NC(N)C(=O)NC[O] + C[C]=O	4.361
C-H	[CH2]C(=O)OCNC(=O)C(N)NC(C)=O + [H]	4.320
C-N	C[C]=O + CC(=O)OCNC(=O)C([NH])N	4.260
C-H	[CH2]C(=O)NC(N)C(=O)NCOC(C)=O + [H]	4.256
C-H	CC(=O)NC(N)C(=O)N[CH]OC(C)=O + [H]	4.252
C-C	CC(=O)NC(N)C(=O)NCO[C]=O + [CH3]	4.116
C-C	[CH3] + CC(=O)OCNC(=O)C(N)N[C]=O	3.869
C-N	CC([NH])=O + CC(=O)OCNC(=O)[CH]N	3.794
C-C	CC(=O)N[CH]N + CC(=O)OCN[C]=O	3.745
C-O	[CH2]NC(=O)C(N)NC(C)=O + CC([O])=O	3.677
C-H	CC(=O)N[C](N)C(=O)NCOC(C)=O + [H]	3.545
C-N	CC(=O)N[CH]C(=O)NCOC(C)=O + [NH2]	3.322

CC(=O)C1CCCC(C(C)(C)C)O1

bond	radicals formed	bond dissociation enthalpy (eV)
C-H	[CH2]C(C)(C)C1CCCC(C(C)=O)O1 + [H]	4.422
C-H	CC(=O)C1[CH]CCC(C(C)(C)C)O1 + [H]	4.353
C-H	CC(=O)C1CC[CH]C(C(C)(C)C)O1 + [H]	4.340
C-H	CC(=O)C1C[CH]CC(C(C)(C)C)O1 + [H]	4.298
C-H	[CH2]C(=O)C1CCCC(C(C)(C)C)O1 + [H]	4.148
C-H	CC(=O)C1CCC[C](C(C)(C)C)O1 + [H]	4.143
C-C	C[C](C)C1CCCC(C(C)=O)O1 + [CH3]	3.791
C-C	[CH3] + CC(C)(C)C1CCCC([C]=O)O1	3.717
C-C	CC(=O)C1CCC[CH]O1 + C[C](C)C	3.691
C-C	C[C]=O + CC(C)(C)C1CCC[CH]O1	3.502

C=Cc1cc(C#N)ccn1

bond	radicals formed	bond dissociation enthalpy (eV)
C-C	C=Cc1c[c]ccn1 + [C]#N	5.684
C-H	C=Cc1cc(C#N)[c]cn1 + [H]	5.011
C-H	C=Cc1[c]c(C#N)ccn1 + [H]	4.965
C-C	[CH]=C + N#Cc1c[c]ncc1	4.919
C-H	[CH]=Cc1cc(C#N)ccn1 + [H]	4.835
C-H	C=Cc1cc(C#N)c[c]n1 + [H]	4.662
C-H	C=[C]c1cc(C#N)ccn1 + [H]	4.610

C#CNC(=O)C1(N(C)C)CCSC(C(C)C)O1

bond	radicals formed	bond dissociation enthalpy (eV)
C-N	[C]#C + CC(C)C1OC(C([NH])=O)(N(C)C)CCS1	5.581
C-H	[C]#CNC(=O)C1(N(C)C)CCSC(C(C)C)O1 + [H]	5.417
C-H	C#CNC(=O)C1(N(C)C)CCSC(C([CH2])C)O1 + [H]	4.408
C-H	C#CNC(=O)C1(N(C)C)[CH]CSC(C(C)C)O1 + [H]	4.305
C-H	C#CNC(=O)C1(N(C)C)CCSC([C](C)C)O1 + [H]	4.260
N-H	C#C[N]C(=O)C1(N(C)C)CCSC(C(C)C)O1 + [H]	4.195
C-H	C#CNC(=O)C1(N([CH2])C)CCSC(C(C)C)O1 + [H]	4.081
C-H	C#CNC(=O)C1(N(C)C)C[CH]SC(C(C)C)O1 + [H]	4.068
C-H	C#CNC(=O)C1(N(C)C)CCS[C](C(C)C)O1 + [H]	4.038
C-C	C#CNC(=O)C1(N(C)C)CCSC([CH]C)O1 + [CH3]	3.832
C-C	C#CNC(=O)C1(N(C)C)CCS[CH]O1 + C[CH]C	3.672
C-C	C#CN[C]=O + CC(C)C1O[C](N(C)C)CCS1	3.651
C-N	C#C[NH] + CC(C)C1OC([C]=O)(N(C)C)CCS1	3.461
C-N	C#CNC(=O)C1([N]C)CCSC(C(C)C)O1 + [CH3]	3.428

CC(=O)C#CCOC(=O)c1cnn[nH]1

bond	radicals formed	bond dissociation enthalpy (eV)
C-H	CC(=O)C#CCOC(=O)c1[c]nn[nH]1 + [H]	5.226
C-C	[C]#CC(C)=O + [CH2]OC(=O)c1cnn[nH]1	5.220
C-C	C[C]=O + [C]#CCOC(=O)c1cnn[nH]1	5.027
C-C	CC(=O)C#CCO[C]=O + [c]1cnn[nH]1	5.010
N-H	CC(=O)C#CCOC(=O)C1=CN=N[N]1 + [H]	4.869
C-O	CC(=O)C#CC[O] + O=[C]c1cnn[nH]1	4.414
C-H	[CH2]C(=O)C#CCOC(=O)c1cnn[nH]1 + [H]	4.169
C-H	CC(=O)C#C[CH]OC(=O)c1cnn[nH]1 + [H]	3.755
C-C	[CH3] + O=[C]C#CCOC(=O)c1cnn[nH]1	3.643
C-O	[CH2]C#CC(C)=O + [O]C(=O)c1cnn[nH]1	3.311